Enthalpies of isomers (computed, isolated molecules, 298.15 K)

C4H9NO2S2 (±0.19 kcal/mol)

| isomer | relative enthalpy (kcal/mol) |
| --- | --- |
| CS(=O)(=O)C/C=N/CS | 0.0 |
| CS(=O)(=O)C/C=N\CS | 4.7 |

C8H12F3OP (±0.2 kcal/mol)

| isomer | relative enthalpy (kcal/mol) |
| --- | --- |
| CP(C)/C=C/[C@H]1C[C@@H]1OC(F)(F)F | 0.0 |
| CP(C)/C=C\[C@H]1C[C@@H]1OC(F)(F)F | 0.6 |
| CP(C)/C=C/[C@H]1C[C@H]1OC(F)(F)F | 0.7 |
| CP(C)/C=C\[C@H]1C[C@H]1OC(F)(F)F | 1.2 |

C7H7N9O4S (±0.3 kcal/mol)

| isomer | relative enthalpy (kcal/mol) |
| --- | --- |
| CNc1nnc(NC(=O)N(/C=N\O)C(=O)c2nnno2)s1 | 0.0 |
| CNc1nnc(NC(=O)N(/C=N/O)C(=O)c2nnno2)s1 | 0.5 |

C8H7NO2S2 (±0.6 kcal/mol)

| isomer | relative enthalpy (kcal/mol) |
| --- | --- |
| CS(=O)(=O)c1nc2ccccc2s1 | 0.0 |
| C#Cc1cc(S)cc(S(N)(=O)=O)c1 | 36.9 |

C10H8F3NO (±0.7 kcal/mol)

| isomer | relative enthalpy (kcal/mol) |
| --- | --- |
| FC(F)(F)c1ccc(C2=NCCO2)cc1 | 0.0 |
| COc1cccc2cc(C(F)(F)F)[nH]c12 | 0.9 |
| N#C[C@H](O)Cc1ccc(C(F)(F)F)cc1 | 2.7 |
| COc1c[nH]c2cc(C(F)(F)F)ccc12 | 3.6 |
| N=C(CC=O)c1ccc(C(F)(F)F)cc1 | 7.8 |
| O=C(/C=C/c1ccncc1)CC(F)(F)F | 9.6 |
| Nc1ccc(CC(=C=O)C(F)(F)F)cc1 | 11.3 |
| FC(F)(F)O/C=C\C=C\c1ccncc1 | 20.8 |
| O=C[C@H]1N[C@@H]1c1ccc(C(F)(F)F)cc1 | 21.8 |
| C=C(/C=C/OC(F)(F)F)c1ccncc1 | 24.1 |
| Nc1ccc(C#CCOC(F)(F)F)cc1 | 31.7 |
| FC(F)(F)OC=C=CCc1ccncc1 | 42.6 |

C8H9NO2 (±0.2 kcal/mol)

| isomer | relative enthalpy (kcal/mol) |
| --- | --- |
| c1coc([C@H]2C[N@]2[C@H]2CO2)c1 | 0.0 |
| c1coc([C@H]2C[N@@]2[C@H]2CO2)c1 | 1.9 |
| c1coc([C@H]2C[N@]2[C@@H]2CO2)c1 | 2.6 |
| c1coc([C@H]2C[N@@]2[C@@H]2CO2)c1 | 3.7 |

C10H13F4N5O4 (±0.3 kcal/mol)

| isomer | relative enthalpy (kcal/mol) |
| --- | --- |
| CC(=O)[C@H]([C@@H](O)N(C)O)N(C)c1nnc(F)c(OC(F)(F)F)n1 | 0.0 |
| CC(=O)[C@H]([C@H](O)N(C)O)N(C)c1nnc(F)c(OC(F)(F)F)n1 | 1.4 |

C13H18F2N2S (±0.3 kcal/mol)

| isomer | relative enthalpy (kcal/mol) |
| --- | --- |
| C/C(=N\c1ccsc1)[C@H]1CCNCC[C@@H]1C(F)F | 0.0 |
| C/C(=N/c1ccsc1)[C@H]1CCNCC[C@@H]1C(F)F | 2.0 |
| C/C(=N\c1ccsc1)[C@H]1CCNCC[C@H]1C(F)F | 2.1 |
| C/C(=N/c1ccsc1)[C@H]1CCNCC[C@H]1C(F)F | 3.1 |